## Geometry (calculated, gas phase, Å, at the energy minimum)

12
C5H3ClN2O
O 2.4783 1.4654 -0.6257
C 0.8541 -0.5943 0.5808
N -1.8141 -0.4635 0.0213
C 0.3844 0.4266 -0.2441
C 1.2866 1.4411 -0.8236
N 0.0452 -1.5091 1.1052
H 1.9073 -0.6665 0.8172
C -0.9800 0.4423 -0.4919
H 0.7991 2.1960 -1.4638
H -1.4260 1.2038 -1.1212
Cl -2.2935 -2.5606 1.4585
C -1.2413 -1.3811 0.7873
SMILES: O=Cc1cnc(Cl)nc1

13
C5H4N2O2
C 0.6851 -0.1682 -2.2388
C 0.2224 -0.0757 -0.8460
N 0.6260 0.4798 1.4326
C 1.0430 0.3975 0.1767
N -1.5100 -0.3869 0.7724
C -1.0616 -0.4571 -0.4776
O 1.7944 0.1484 -2.6038
O -1.0673 0.1544 2.9095
H -0.0591 -0.5552 -2.9566
C -0.6324 0.0794 1.6539
H -0.3369 0.5050 3.4317
H -1.7590 -0.8351 -1.2168
H 2.0554 0.7137 -0.0371
SMILES: O=Cc1cnc(O)nc1

12
C5H4N2O
H 1.6806 0.4494 -2.0710
H 0.2141 1.8077 1.1872
H -2.1208 -1.5295 1.7789
C 0.3822 0.2784 -0.3180
C -0.0971 -0.9743 -0.6727
C 1.3752 0.9824 -1.1540
N -1.0115 0.1953 1.6113
C -0.1191 0.8317 0.8592
H 0.2473 -1.4652 -1.5762
O 1.8374 2.0649 -0.8791
N -0.9917 -1.6335 0.0653
C -1.3965 -1.0071 1.1691
SMILES: O=Cc1cncnc1

19
C8H8N2O
C -0.3958 -2.3735 -0.4073
H 1.7985 3.1554 0.4032
N -0.0980 -2.2002 0.8794
C -0.2284 -0.1794 -0.9430
C -0.6819 -3.7594 -0.9005
H -1.0816 2.4636 -0.5298
C 0.1431 -0.9478 1.2515
H -0.2933 0.5873 -1.7061
H -0.9149 -3.7954 -1.9765
H 1.3564 2.1384 -1.0412
C 0.0950 0.1370 0.3742
C 1.0854 2.4894 -0.0565
N -0.4743 -1.4260 -1.3433
H -0.6460 3.4803 0.9166
H 0.6039 1.5758 1.8979
O -0.6636 -4.7428 -0.2067
C -0.3649 2.6820 0.2480
C 0.3740 1.5077 0.8438
H 0.3864 -0.7922 2.2965
SMILES: O=Cc1ncc(C2CC2)cn1

12
C5H3ClN2O
C 0.0927 -0.2335 -1.5330
C 0.6625 -0.1550 0.6511
H -2.3951 0.9168 0.4361
N 1.0151 -0.4443 -0.6021
C -1.4336 0.5304 0.1258
H 1.2835 -0.1196 2.7445
H 0.3502 -0.4605 -2.5592
C -1.1660 0.2622 -1.2077
Cl -2.3493 0.5321 -2.4217
N -0.5129 0.3201 1.0649
O 2.7847 -0.7771 1.5572
C 1.6681 -0.3715 1.7442
SMILES: O=Cc1ncc(Cl)cn1